Vibrations of O=[N+]([O-])[C@@H]1CS[C@H](C[C@H]2CCCNC2)C1, C10H18N2O2S (computed, gas phase, harmonic):

Harmonic vibrations (cm^-1): 26, 33, 42, 54, 93, 135, 145, 181, 244, 259, 291, 316, 350, 368, 410, 438, 446, 470, 534, 554, 590, 649, 701, 748, 785, 801, 807, 871, 886, 892, 901, 922, 955, 964, 985, 1007, 1024, 1053, 1064, 1078, 1106, 1126, 1139, 1152, 1155, 1166, 1188, 1204, 1246, 1250, 1257, 1268, 1290, 1300, 1318, 1327, 1342, 1352, 1358, 1367, 1375, 1384, 1402, 1405, 1412, 1430, 1477, 1483, 1488, 1490, 1493, 1503, 1507, 1513, 1612, 2911, 2929, 3000, 3001, 3027, 3041, 3051, 3055, 3066, 3073, 3074, 3082, 3085, 3092, 3111, 3131, 3148, 3541
Zero-point energy: 749.9 kJ/mol
Entropy at 298.15 K (vibrations below 60 cm^-1 counted as 60): 509.5 J/(mol K)
Rotational constants (GHz): 1.608, 0.202, 0.199